## Computed bond dissociation enthalpy by substituent (gas phase, 298.15 K, from a machine-learned potential, ±0.4 kcal/mol)

substituent,molecule,product,bond dissociation enthalpy (kcal/mol)
cyano,N#CCC(Cl)C#N,[CH2]C#N + N#C[CH]Cl,69.8
acetamido,CC(=O)NC(Cl)CC#N,CC(=O)N[CH]Cl + [CH2]C#N,77.2
chloro,N#CCC(Cl)Cl,[CH2]C#N + Cl[CH]Cl,77.3
H,N#CCCCl,[CH2]C#N + [CH2]Cl,80.4
isopropyl,CC(C)C(Cl)CC#N,CC(C)[CH]Cl + [CH2]C#N,80.6
ethyl,CCC(Cl)CC#N,CC[CH]Cl + [CH2]C#N,81.0
hydroxymethyl,N#CCC(Cl)CO,[CH2]C#N + OC[CH]Cl,81.9

substituent,molecule,product,bond dissociation enthalpy (kcal/mol)
isopropyl,CC(C)CCCCCO,[CH2]CCCC(C)C + [CH2]O,86.0
mercapto,OCCCCCS,[CH2]O + [CH2]CCCS,86.0
cyclopropyl,OCCCCCC1CC1,[CH2]O + [CH2]CCCC1CC1,86.0
ethyl,CCCCCCCO,[CH2]CCCCC + [CH2]O,86.0
fluoro,OCCCCCF,[CH2]O + [CH2]CCCF,86.0
hydroxymethyl,OCCCCCCO,[CH2]O + [CH2]CCCCO,86.1
tert-butyl,CC(C)(C)CCCCCO,[CH2]CCCC(C)(C)C + [CH2]O,86.2
methylthio,CSCCCCCO,[CH2]CCCSC + [CH2]O,86.2
ethynyl,C#CCCCCCO,C#CCCC[CH2] + [CH2]O,86.3
carboxy,O=C(O)CCCCCO,[CH2]CCCC(=O)O + [CH2]O,86.4
formyl,O=CCCCCCO,[CH2]CCCC=O + [CH2]O,86.5
nitro,O=[N+]([O-])CCCCCO,[CH2]CCC[N+](=O)[O-] + [CH2]O,86.6
hydroxy,OCCCCCO,[CH2]O + [CH2]CCCO,87.0
carbamoyl,NC(=O)CCCCCO,[CH2]CCCC(N)=O + [CH2]O,87.1
dimethylamino,CN(C)CCCCCO,[CH2]CCCN(C)C + [CH2]O,87.2
acetyl,CC(=O)CCCCCO,[CH2]CCCC(C)=O + [CH2]O,87.6
methoxycarbonyl,COC(=O)CCCCCO,[CH2]CCCC(=O)OC + [CH2]O,88.3
acetoxy,CC(=O)OCCCCCO,[CH2]CCCOC(C)=O + [CH2]O,88.3
acetamido,CC(=O)NCCCCCO,[CH2]CCCNC(C)=O + [CH2]O,88.4
aminomethyl,NCCCCCCO,[CH2]CCCCN + [CH2]O,88.6